## Calculated conformers (gas phase, atoms numbered as in the SMILES, hydrogens last, from a machine-learned potential, ±0.1 kcal/mol)

### C=C[C@H](N/C=C\C(C)C)c1ccncc1

conformer	shape	ΔE (kcal/mol)
1	C1-C2-C3-N4 -119°; C2-C3-N4-C5 172°; C3-N4-C5-C6 -148°; C5-C6-C7-C8 117°; C2-C3-C10-C11 -91°	0.00
2	C1-C2-C3-N4 -124°; C2-C3-N4-C5 65°; C3-N4-C5-C6 145°; C5-C6-C7-C8 83°; C2-C3-C10-C11 -98°	0.01
3	C1-C2-C3-N4 -7°; C2-C3-N4-C5 165°; C3-N4-C5-C6 138°; C5-C6-C7-C8 -144°; C2-C3-C10-C11 42°	0.22
4	C1-C2-C3-N4 3°; C2-C3-N4-C5 -72°; C3-N4-C5-C6 148°; C5-C6-C7-C8 -153°; C2-C3-C10-C11 19°	1.13
5	C1-C2-C3-N4 -119°; C2-C3-N4-C5 173°; C3-N4-C5-C6 -150°; C5-C6-C7-C8 26°; C2-C3-C10-C11 -91°	2.44

### CC#CCC(OC)(OC)C1CCC1

conformer	shape	ΔE (kcal/mol)
1	C3-C4-C5-O6 -70°; C4-C5-O6-C7 175°; C4-C5-O8-C9 57°; C4-C5-C10-C11 54°	0.00
2	C3-C4-C5-O6 -169°; C4-C5-O6-C7 -58°; C4-C5-O8-C9 -175°; C4-C5-C10-C11 -54°	0.00
3	C3-C4-C5-O6 -46°; C4-C5-O6-C7 -53°; C4-C5-O8-C9 -177°; C4-C5-C10-C11 -167°	0.03
4	C3-C4-C5-O6 -46°; C4-C5-O6-C7 -52°; C4-C5-O8-C9 -179°; C4-C5-C10-C11 -51°	1.50

### COC/C=C/OCC(=O)OC

conformer	shape	ΔE (kcal/mol)
1	C1-O2-C3-C4 -67°; O2-C3-C4-C5 117°; C4-C5-O6-C7 5°; C5-O6-C7-C8 71°; O6-C7-C8-O9 12°	0.00
2	C1-O2-C3-C4 70°; O2-C3-C4-C5 -114°; C4-C5-O6-C7 -1°; C5-O6-C7-C8 -68°; O6-C7-C8-O9 157°	0.24
3	C1-O2-C3-C4 177°; O2-C3-C4-C5 117°; C4-C5-O6-C7 1°; C5-O6-C7-C8 -74°; O6-C7-C8-O9 -13°	1.00
4	C1-O2-C3-C4 71°; O2-C3-C4-C5 -117°; C4-C5-O6-C7 -1°; C5-O6-C7-C8 180°; O6-C7-C8-O9 -3°	1.30
5	C1-O2-C3-C4 -177°; O2-C3-C4-C5 -119°; C4-C5-O6-C7 -3°; C5-O6-C7-C8 -72°; O6-C7-C8-O9 -20°	1.33